Computed geometry (gas phase, Å, at the energy minimum)

**Cc1ccc(C(=O)C(=O)CF)cc1, C10H9FO2**

22
C10H9FO2
C 0.553 1.757 -0.459
H -0.273 -3.603 2.625
H -1.955 -3.103 2.549
C 0.099 0.471 0.107
O -0.634 1.692 -2.563
C 0.301 2.112 -1.931
H -1.252 -4.014 1.214
H 0.580 1.122 2.089
C -0.644 -1.955 1.303
H 1.244 4.035 -1.928
C 1.298 3.105 -2.492
C -0.374 -0.582 -0.677
H -0.089 -1.011 3.152
H -0.467 -0.468 -1.745
C -0.736 -1.783 -0.076
C -0.169 -0.891 2.080
C 0.203 0.303 1.493
C -1.052 -3.243 1.955
H 2.308 2.702 -2.393
H -1.097 -2.596 -0.690
F 1.029 3.344 -3.811
O 1.129 2.606 0.199

Rotational constants (GHz): 2.290, 0.372, 0.328

**C#CCC[C@H](CN)CC=O, C8H13NO**

23
C8H13NO
C -1.348 -0.130 2.091
H -2.361 -0.033 2.516
H -0.389 -1.818 -1.480
H 1.887 2.334 -1.477
H -2.028 0.926 0.364
H -0.355 1.419 -1.656
H -2.427 -2.633 -0.365
H -0.578 1.564 1.133
C 1.546 1.665 -0.686
H 0.586 -0.621 0.394
H -1.216 -2.497 0.716
H 0.818 0.166 -2.029
C -1.078 0.641 0.823
H 1.184 2.303 0.122
C 0.417 0.779 -1.219
C 3.603 0.214 0.195
C -1.051 -1.201 -0.861
N -1.830 -1.969 0.107
C 2.683 0.885 -0.200
H 4.415 -0.368 0.553
O -0.507 -0.784 2.661
H -1.758 -0.710 -1.536
C -0.213 -0.132 -0.169

Rotational constants (GHz): 1.774, 0.817, 0.712